Electron affinities of radicals (computed, gas phase, 298.15 K, from a machine-learned potential, ±0.5 kcal/mol)

radical	anion	electron affinity (kcal/mol)
[NH]CC1CC(=O)NC1=O	[NH-]CC1CC(=O)NC1=O	33.3
O=C1CCCC[C]1F	O=C1CCCC[C-]1F	36.8
C[C]1CC(=O)NC1=O	C[C-]1CC(=O)NC1=O	43.9
O=C1[CH]CCCC1F	O=C1[CH-]CCCC1F	44.0
O=CC1C[CH]C(=O)CC1	O=CC1C[CH-]C(=O)CC1	44.0
O=CC1CCC[CH]C1=O	O=CC1CCC[CH-]C1=O	46.9
O=C[C]1CCC(=O)CC1	O=C[C-]1CCC(=O)CC1	47.0
O=C1C[C](F)C(=O)N1	O=C1C[C-](F)C(=O)N1	47.9
O=C1[CH]CC(=O)N1	O=C1[CH-]CC(=O)N1	48.7
CS[C]1CC(=O)NC1=O	CS[C-]1CC(=O)NC1=O	48.7
NC[C]1CC(=O)NC1=O	NC[C-]1CC(=O)NC1=O	49.3
CC1[CH]C(=O)NC1=O	CC1[CH-]C(=O)NC1=O	49.5
C=C[C]1CC(=O)NC1=O	C=C[C-]1CC(=O)NC1=O	49.9
C=CC1[CH]C(=O)NC1=O	C=CC1[CH-]C(=O)NC1=O	52.3
O=C1C[C](Cl)C(=O)N1	O=C1C[C-](Cl)C(=O)N1	53.0
O=C1C[C](CO)C(=O)N1	O=C1C[C-](CO)C(=O)N1	53.9
NCC1[CH]C(=O)NC1=O	NCC1[CH-]C(=O)NC1=O	54.0
O=C1C[C](Br)C(=O)N1	O=C1C[C-](Br)C(=O)N1	54.8
O=C1[CH]C(CO)C(=O)N1	O=C1[CH-]C(CO)C(=O)N1	56.5
CSC1[CH]C(=O)NC1=O	CSC1[CH-]C(=O)NC1=O	56.9
[O]CC1CC(=O)NC1=O	O=C1CC(C[O-])C(=O)N1	60.0
O=C[C]1CCCCC1=O	O=C[C-]1CCCCC1=O	60.8
O=C1[CH]C(F)C(=O)N1	O=C1[CH-]C(F)C(=O)N1	63.6
CC1CC(=O)[N]C1=O	CC1CC(=O)[N-]C1=O	93.2
O=C1CCC(=O)[N]1	O=C1CCC(=O)[N-]1	94.0
NCC1CC(=O)[N]C1=O	NCC1CC(=O)[N-]C1=O	95.1
C=CC1CC(=O)[N]C1=O	C=CC1CC(=O)[N-]C1=O	96.0
O=C1CC(CO)C(=O)[N]1	O=C1CC(CO)C(=O)[N-]1	101.1
O=C1CC(F)C(=O)[N]1	O=C1CC(F)C(=O)[N-]1	101.8
O=C1CC(Cl)C(=O)[N]1	O=C1CC(Cl)C(=O)[N-]1	102.6
O=C1CC(Br)C(=O)[N]1	O=C1CC(Br)C(=O)[N-]1	102.8